Bond dissociation enthalpy by substituent, computed (gas phase, 298.15 K, ±0.6 kcal/mol)

substituent	molecule	product	bond dissociation enthalpy (kcal/mol)
methylthio	CSCOC(=O)COP(=O)(O)O	[CH2]SC + [O]C(=O)COP(=O)(O)O	86.9
methoxycarbonyl	COC(=O)COC(=O)COP(=O)(O)O	[CH2]C(=O)OC + [O]C(=O)COP(=O)(O)O	89.1
trifluoromethyl	O=C(COP(=O)(O)O)OCC(F)(F)F	[O]C(=O)COP(=O)(O)O + [CH2]C(F)(F)F	91.6
cyclopropyl	O=C(COP(=O)(O)O)OCC1CC1	[O]C(=O)COP(=O)(O)O + [CH2]C1CC1	92.8
H	COC(=O)COP(=O)(O)O	[CH3] + [O]C(=O)COP(=O)(O)O	93.0
isopropyl	CC(C)COC(=O)COP(=O)(O)O	[CH2]C(C)C + [O]C(=O)COP(=O)(O)O	95.8
tert-butyl	CC(C)(C)COC(=O)COP(=O)(O)O	[CH2]C(C)(C)C + [O]C(=O)COP(=O)(O)O	95.9

substituent	molecule	product	bond dissociation enthalpy (kcal/mol)
dimethylamino	COc1ccc(C(N)(O)CN(C)C)cc1	COc1ccc(C(N)(O)[CH]N(C)C)cc1 + [H]	94.4
carbamoyl	COc1ccc(C(N)(O)CC(N)=O)cc1	COc1ccc(C(N)(O)[CH]C(N)=O)cc1 + [H]	97.3
silyl	COc1ccc(C(N)(O)C[SiH3])cc1	COc1ccc(C(N)(O)[CH][SiH3])cc1 + [H]	98.1
cyclobutyl	COc1ccc(C(N)(O)CC2CCC2)cc1	COc1ccc(C(N)(O)[CH]C2CCC2)cc1 + [H]	98.3
chloromethyl	COc1ccc(C(N)(O)CCCl)cc1	COc1ccc(C(N)(O)[CH]CCl)cc1 + [H]	100.9
H	COc1ccc(C(C)(N)O)cc1	[CH2]C(N)(O)c1ccc(OC)cc1 + [H]	102.9

substituent	molecule	product	bond dissociation enthalpy (kcal/mol)
cyclopropyl	O=C(CC(F)(F)F)Nc1cccc(C2CC2)c1	[NH]C(=O)CC(F)(F)F + [c]1cccc(C2CC2)c1	110.6
bromo	O=C(CC(F)(F)F)Nc1cccc(Br)c1	[NH]C(=O)CC(F)(F)F + Brc1c[c]ccc1	111.2
chloro	O=C(CC(F)(F)F)Nc1cccc(Cl)c1	[NH]C(=O)CC(F)(F)F + Clc1c[c]ccc1	111.2
cyano	N#Cc1cccc(NC(=O)CC(F)(F)F)c1	N#Cc1c[c]ccc1 + [NH]C(=O)CC(F)(F)F	111.4
ethynyl	C#Cc1cccc(NC(=O)CC(F)(F)F)c1	C#Cc1c[c]ccc1 + [NH]C(=O)CC(F)(F)F	111.4
fluoro	O=C(CC(F)(F)F)Nc1cccc(F)c1	[NH]C(=O)CC(F)(F)F + Fc1c[c]ccc1	111.5
ethyl	CCc1cccc(NC(=O)CC(F)(F)F)c1	CCc1c[c]ccc1 + [NH]C(=O)CC(F)(F)F	111.6
mercapto	O=C(CC(F)(F)F)Nc1cccc(S)c1	[NH]C(=O)CC(F)(F)F + Sc1c[c]ccc1	111.7
vinyl	C=Cc1cccc(NC(=O)CC(F)(F)F)c1	C=Cc1c[c]ccc1 + [NH]C(=O)CC(F)(F)F	111.7
acetoxy	CC(=O)Oc1cccc(NC(=O)CC(F)(F)F)c1	CC(=O)Oc1c[c]ccc1 + [NH]C(=O)CC(F)(F)F	111.7
nitro	O=C(CC(F)(F)F)Nc1cccc([N+](=O)[O-])c1	[NH]C(=O)CC(F)(F)F + O=[N+]([O-])c1c[c]ccc1	111.7
tert-butyl	CC(C)(C)c1cccc(NC(=O)CC(F)(F)F)c1	CC(C)(C)c1c[c]ccc1 + [NH]C(=O)CC(F)(F)F	111.8
carboxy	O=C(CC(F)(F)F)Nc1cccc(C(=O)O)c1	[NH]C(=O)CC(F)(F)F + O=C(O)c1c[c]ccc1	111.8
methylsulfonyl	CS(=O)(=O)c1cccc(NC(=O)CC(F)(F)F)c1	CS(=O)(=O)c1c[c]ccc1 + [NH]C(=O)CC(F)(F)F	111.8
methoxycarbonyl	COC(=O)c1cccc(NC(=O)CC(F)(F)F)c1	COC(=O)c1c[c]ccc1 + [NH]C(=O)CC(F)(F)F	111.8
aminomethyl	NCc1cccc(NC(=O)CC(F)(F)F)c1	NCc1c[c]ccc1 + [NH]C(=O)CC(F)(F)F	111.9
methylthio	CSc1cccc(NC(=O)CC(F)(F)F)c1	CSc1c[c]ccc1 + [NH]C(=O)CC(F)(F)F	112.0
methoxy	COc1cccc(NC(=O)CC(F)(F)F)c1	COc1c[c]ccc1 + [NH]C(=O)CC(F)(F)F	112.0
amino	Nc1cccc(NC(=O)CC(F)(F)F)c1	Nc1c[c]ccc1 + [NH]C(=O)CC(F)(F)F	112.1
carbamoyl	NC(=O)c1cccc(NC(=O)CC(F)(F)F)c1	NC(=O)c1c[c]ccc1 + [NH]C(=O)CC(F)(F)F	112.3